# Calculated deprotonation enthalpies (gas phase, 298.15 K, from a machine-learned potential, ±0.03 eV)

## CC(=O)Nc1cccc2cc(C(C)=O)[nH]c12

ion formed,atom,deprotonation enthalpy (eV)
CC(=O)Nc1cccc2cc(C(C)=O)[n-]c12,N,14.457
CC(=O)[N-]c1cccc2cc(C(C)=O)[nH]c12,N,14.618
[CH2-]C(=O)Nc1cccc2cc(C(C)=O)[nH]c12,C,15.328
[CH2-]C(=O)c1cc2cccc(NC(C)=O)c2[nH]1,C,15.349

## CC(=O)Nc1cccc2cc(C(C)C)[nH]c12

ion formed,atom,deprotonation enthalpy (eV)
CC(=O)Nc1cccc2cc(C(C)C)[n-]c12,N,14.805
CC(=O)[N-]c1cccc2cc(C(C)C)[nH]c12,N,14.868
[CH2-]C(=O)Nc1cccc2cc(C(C)C)[nH]c12,C,15.806

## CC(=O)Nc1cccc2cc(C3CC3)[nH]c12

ion formed,atom,deprotonation enthalpy (eV)
CC(=O)Nc1cccc2cc(C3CC3)[n-]c12,N,14.759
CC(=O)[N-]c1cccc2cc(C3CC3)[nH]c12,N,14.850
[CH2-]C(=O)Nc1cccc2cc(C3CC3)[nH]c12,C,15.546

## CC(=O)Nc1cccc2cc(N(C)C)[nH]c12

ion formed,atom,deprotonation enthalpy (eV)
CC(=O)Nc1cccc2cc(N(C)C)[n-]c12,N,14.760
CC(=O)[N-]c1cccc2cc(N(C)C)[nH]c12,N,14.893
[CH2-]C(=O)Nc1cccc2cc(N(C)C)[nH]c12,C,15.578

## CC(=O)Nc1cccc2cc(OC(C)=O)[nH]c12

ion formed,atom,deprotonation enthalpy (eV)
CC(=O)Nc1cccc2cc(OC(C)=O)[n-]c12,N,14.522
CC(=O)[N-]c1cccc2cc(OC(C)=O)[nH]c12,N,14.769
[CH2-]C(=O)Oc1cc2cccc(NC(C)=O)c2[nH]1,C,15.160
[CH2-]C(=O)Nc1cccc2cc(OC(C)=O)[nH]c12,C,15.353

## CC(=O)Nc1cccc2cc(S(C)(=O)=O)[nH]c12

ion formed,atom,deprotonation enthalpy (eV)
CC(=O)Nc1cccc2cc(S(C)(=O)=O)[n-]c12,N,14.151
CC(=O)[N-]c1cccc2cc(S(C)(=O)=O)[nH]c12,N,14.459
[CH2-]S(=O)(=O)c1cc2cccc(NC(C)=O)c2[nH]1,C,15.481

## CC(=O)Nc1cccc2cc(S)[nH]c12

ion formed,atom,deprotonation enthalpy (eV)
CC(=O)Nc1cccc2cc([S-])[nH]c12,S,14.236
CC(=O)Nc1cccc2cc(S)[n-]c12,N,14.568
CC(=O)[N-]c1cccc2cc(S)[nH]c12,N,14.732
[CH2-]C(=O)Nc1cccc2cc(S)[nH]c12,C,15.456

## CC(=O)Oc1cc2cccc(Br)c2[nH]1

ion formed,atom,deprotonation enthalpy (eV)
CC(=O)Oc1cc2cccc(Br)c2[n-]1,N,14.490
[CH2-]C(=O)Oc1cc2cccc(Br)c2[nH]1,C,15.126